Bonds broken and formed (computed, isolated molecules, 298.15 K, bond dissociation enthalpies in kcal/mol, machine-learned potential, ±0.6 kcal/mol):

CC(C)C1COC(OS(C)(=O)=O)C1 + OO (hydrogen peroxide) -> CO (methanol) + CC(C)C1COC(OS(=O)(=O)O)C1
Broken: C-S in CC(C)C1COC(OS(C)(=O)=O)C1 79.1, O-O in OO (hydrogen peroxide) 50.1
Formed: C-O in CO (methanol) 91.8, S-O in CC(C)C1COC(OS(=O)(=O)O)C1 95.2
ΔH = 129.2 - 187.0 = -57.8 kcal/mol

CC1CC(C(F)(F)F)CO1 + CCl (chloromethane) -> CCC1CC(C(F)(F)F)CO1 + Cl (hydrogen chloride)
Broken: C-H in CC1CC(C(F)(F)F)CO1 103.0, C-Cl in CCl (chloromethane) 83.6
Formed: C-C in CCC1CC(C(F)(F)F)CO1 91.0, H-Cl in Cl (hydrogen chloride) 103.0
ΔH = 186.6 - 194.0 = -7.4 kcal/mol